Conformers, calculated (isolated molecules, atoms numbered as in the SMILES, hydrogens last, ±0.1 kcal/mol)

C=C[C@]1(C(=O)[C@H]2CSC[C@@H](/C=N/O)C2)CC[C@H]2C[C@H](CC)[C@H]2N1

conformer	shape	ΔE (kcal/mol)
1	C1-C2-C3-C4 -109°; C2-C3-C4-O5 139°; C3-C4-C6-C7 103°; C9-C10-C11-N12 0°; C11-N12-O13-H34 -179°; hydrogen bond N23-H···O5 2.08 Å	0.00
2	C1-C2-C3-C4 -112°; C2-C3-C4-O5 -61°; C3-C4-C6-C7 155°; C9-C10-C11-N12 -121°; C11-N12-O13-H34 -180°; C2 on C3 axial; C4 on C3 equatorial; C18 on C17 axial; C19 on C22 axial; C4 on C6 equatorial; C11 on C10 equatorial	2.00
3	C1-C2-C3-C4 -103°; C2-C3-C4-O5 158°; C3-C4-C6-C7 166°; C9-C10-C11-N12 -122°; C11-N12-O13-H34 -180°; hydrogen bond N23-H···O5 2.13 Å	2.17
4	C1-C2-C3-C4 -80°; C2-C3-C4-O5 88°; C3-C4-C6-C7 70°; C9-C10-C11-N12 119°; C11-N12-O13-H34 -179°	2.69
5	C1-C2-C3-C4 115°; C2-C3-C4-O5 153°; C3-C4-C6-C7 169°; C9-C10-C11-N12 -121°; C11-N12-O13-H34 -180°	2.72

C=C[C@]1(C(=O)[C@H]2CSC[C@@H](/C=N/O)C2)CC[C@H]2C[C@H](CC)[C@@H]2N1

conformer	shape	ΔE (kcal/mol)
1	C1-C2-C3-C4 -123°; C2-C3-C4-O5 -115°; C3-C4-C6-C7 116°; C9-C10-C11-N12 120°; C11-N12-O13-H34 179°; C2 on C3 equatorial; C4 on C3 axial; C18 on C17 equatorial; C19 on C22 equatorial; C4 on C6 equatorial; C11 on C10 equatorial	0.00
2	C1-C2-C3-C4 37°; C2-C3-C4-O5 -86°; C3-C4-C6-C7 164°; C9-C10-C11-N12 -121°; C11-N12-O13-H34 180°; C2 on C3 equatorial; C4 on C3 axial; C18 on C17 equatorial; C19 on C22 equatorial; C4 on C6 equatorial; C11 on C10 equatorial	1.38
3	C1-C2-C3-C4 115°; C2-C3-C4-O5 80°; C3-C4-C6-C7 85°; C9-C10-C11-N12 -116°; C11-N12-O13-H34 180°; C2 on C3 equatorial; C4 on C3 axial; C18 on C17 equatorial; C19 on C22 equatorial; C4 on C6 equatorial; C11 on C10 equatorial	1.58
4	C1-C2-C3-C4 99°; C2-C3-C4-O5 125°; C3-C4-C6-C7 116°; C9-C10-C11-N12 121°; C11-N12-O13-H34 180°; hydrogen bond N23-H···O5 2.05 Å	1.88
5	C1-C2-C3-C4 -133°; C2-C3-C4-O5 -81°; C3-C4-C6-C7 158°; C9-C10-C11-N12 4°; C11-N12-O13-H34 -180°; C2 on C3 equatorial; C4 on C3 axial; C18 on C17 equatorial; C19 on C22 equatorial; C4 on C6 equatorial; C11 on C10 equatorial	2.83

CP(C)/C(=N/c1c(OC/C=N/O)ccnc1Br)c1cnsn1

conformer	shape	ΔE (kcal/mol)
1	C1-P2-C4-N5 127°; C4-N5-C6-C7 -65°; C6-C7-O8-C9 168°; C7-O8-C9-C10 -172°; O8-C9-C10-N11 -127°	0.00
2	C1-P2-C4-N5 108°; C4-N5-C6-C7 -69°; C6-C7-O8-C9 -64°; C7-O8-C9-C10 145°; O8-C9-C10-N11 -113°	1.49
3	C1-P2-C4-N5 -23°; C4-N5-C6-C7 -112°; C6-C7-O8-C9 -177°; C7-O8-C9-C10 73°; O8-C9-C10-N11 -127°	1.58
4	C1-P2-C4-N5 -90°; C4-N5-C6-C7 -65°; C6-C7-O8-C9 172°; C7-O8-C9-C10 -76°; O8-C9-C10-N11 122°	2.97

CP(C)/C(=N\c1c(OC/C=N/O)ccnc1Br)c1cnsn1

conformer	shape	ΔE (kcal/mol)
1	C1-P2-C4-N5 -133°; C4-N5-C6-C7 -65°; C6-C7-O8-C9 177°; C7-O8-C9-C10 78°; O8-C9-C10-N11 -126°	0.00
2	C1-P2-C4-N5 28°; C4-N5-C6-C7 -108°; C6-C7-O8-C9 -180°; C7-O8-C9-C10 180°; O8-C9-C10-N11 122°	1.56
3	C1-P2-C4-N5 28°; C4-N5-C6-C7 -112°; C6-C7-O8-C9 -180°; C7-O8-C9-C10 -179°; O8-C9-C10-N11 -124°	1.86
4	C1-P2-C4-N5 -139°; C4-N5-C6-C7 -94°; C6-C7-O8-C9 -179°; C7-O8-C9-C10 -78°; O8-C9-C10-N11 1°	2.38
5	C1-P2-C4-N5 -15°; C4-N5-C6-C7 90°; C6-C7-O8-C9 -176°; C7-O8-C9-C10 78°; O8-C9-C10-N11 113°	2.73

C#C[C@](Nc1ccccc1)(Oc1nnccc1Cl)S(N)(=O)=O

conformer	shape	ΔE (kcal/mol)
1	C2-C3-N4-C5 -44°; C3-N4-C5-C6 151°; C2-C3-O11-C12 -53°; C3-O11-C12-N13 -14°; C2-C3-S19-N20 22°; hydrogen bond N4-H···O22 2.05 Å; hydrogen bond N20-H···N13 2.11 Å	0.00
2	C2-C3-N4-C5 -72°; C3-N4-C5-C6 16°; C2-C3-O11-C12 170°; C3-O11-C12-N13 27°; C2-C3-S19-N20 -148°	1.79
3	C2-C3-N4-C5 -62°; C3-N4-C5-C6 4°; C2-C3-O11-C12 177°; C3-O11-C12-N13 -17°; C2-C3-S19-N20 -46°; hydrogen bond N4-H···N13 2.27 Å	3.44

COC(=O)[C@H](NC(=O)c1ccccc1)N(C)C

conformer	shape	ΔE (kcal/mol)
1	C1-O2-C3-O4 2°; O2-C3-C5-N6 -160°; C3-C5-N6-C7 137°; C5-N6-C7-O8 6°; N6-C7-C9-C10 162°	0.00
2	C1-O2-C3-O4 5°; O2-C3-C5-N6 28°; C3-C5-N6-C7 61°; C5-N6-C7-O8 -6°; N6-C7-C9-C10 22°	2.63